Bond dissociation enthalpy by substituent (calculated, gas phase, 298.15 K, ±0.02 eV)

| substituent | molecule | product | bond dissociation enthalpy (eV) |
| --- | --- | --- | --- |
| acetamido | CC(=O)Nc1cc(Br)n[nH]1 | CC(=O)Nc1[c]c(Br)n[nH]1 + [H] | 5.292 |
| fluoromethyl | FCc1cc(Br)n[nH]1 | FCc1[c]c(Br)n[nH]1 + [H] | 5.289 |
| dihydroxyboryl | OB(O)c1cc(Br)n[nH]1 | OB(O)c1[c]c(Br)n[nH]1 + [H] | 5.241 |
| methylthio | CSc1cc(Br)n[nH]1 | CSc1[c]c(Br)n[nH]1 + [H] | 5.287 |
| cyano | N#Cc1cc(Br)n[nH]1 | N#Cc1[c]c(Br)n[nH]1 + [H] | 5.338 |
| H | Brc1cc[nH]n1 | Brc1[c]c[nH]n1 + [H] | 5.293 |
| trifluoromethoxy | FC(F)(F)Oc1cc(Br)n[nH]1 | FC(F)(F)Oc1[c]c(Br)n[nH]1 + [H] | 5.347 |
| phenyl | Brc1cc(-c2ccccc2)[nH]n1 | Brc1[c]c(-c2ccccc2)[nH]n1 + [H] | 5.279 |
| tert-butyl | CC(C)(C)c1cc(Br)n[nH]1 | CC(C)(C)c1[c]c(Br)n[nH]1 + [H] | 5.266 |
| mercapto | Sc1cc(Br)n[nH]1 | Sc1[c]c(Br)n[nH]1 + [H] | 5.310 |
| methylsulfonyl | CS(=O)(=O)c1cc(Br)n[nH]1 | CS(=O)(=O)c1[c]c(Br)n[nH]1 + [H] | 5.332 |
| acetyl | CC(=O)c1cc(Br)n[nH]1 | CC(=O)c1[c]c(Br)n[nH]1 + [H] | 5.283 |

| substituent | molecule | product | bond dissociation enthalpy (eV) |
| --- | --- | --- | --- |
| 2-thienyl | CC(CCCO)OC(=O)Cc1cccs1 | CC(CCCO)OC(=O)[CH]c1cccs1 + [H] | 3.512 |
| H | CC(=O)OC(C)CCCO | [CH2]C(=O)OC(C)CCCO + [H] | 4.263 |
| methoxymethyl | COCCC(=O)OC(C)CCCO | COC[CH]C(=O)OC(C)CCCO + [H] | 4.117 |
| trifluoromethoxy | CC(CCCO)OC(=O)COC(F)(F)F | CC(CCCO)OC(=O)[CH]OC(F)(F)F + [H] | 4.093 |
| bromo | CC(CCCO)OC(=O)CBr | CC(CCCO)OC(=O)[CH]Br + [H] | 4.106 |
| chloro | CC(CCCO)OC(=O)CCl | CC(CCCO)OC(=O)[CH]Cl + [H] | 3.996 |

| substituent | molecule | product | bond dissociation enthalpy (eV) |
| --- | --- | --- | --- |
| trifluoromethoxy | O=C(F)C(=O)OC(F)(F)F | O=[C]F + O=[C]OC(F)(F)F | 3.607 |
| 4-cyanophenyl | N#Cc1ccc(C(=O)C(=O)F)cc1 | N#Cc1ccc([C]=O)cc1 + O=[C]F | 3.449 |
| 4-methylphenyl | Cc1ccc(C(=O)C(=O)F)cc1 | Cc1ccc([C]=O)cc1 + O=[C]F | 3.473 |
| 4-aminophenyl | Nc1ccc(C(=O)C(=O)F)cc1 | Nc1ccc([C]=O)cc1 + O=[C]F | 3.497 |
| H | O=CC(=O)F | [CH]=O + O=[C]F | 3.424 |
| ethyl | CCC(=O)C(=O)F | CC[C]=O + O=[C]F | 3.515 |